Bond lengths and angles of COC(=O)[C@@](O)(C#N)CC1CCC1, calculated (gas phase, atoms numbered as in the SMILES, hydrogens last):

bond	length (Å)
C1-O2	1.438
O2-C3	1.322
C3=O4	1.205
C3-C5	1.534
C5-O6	1.399
C5-C7	1.482
C7#N8	1.156
C5-C9	1.535
C9-C10	1.513
C10-C11	1.544
C11-C12	1.544
C12-C13	1.543
C13-C10	1.551

angle	value (degrees)
C1-O2-C3	114.7
O2-C3-O4	125.7
O2-C3-C5	112.5
O4-C3-C5	121.7
C3-C5-O6	108.6
C3-C5-C7	107.8
C3-C5-C9	111.3
O6-C5-C7	109.9
O6-C5-C9	109.9
C7-C5-C9	109.3
C5-C7-N8	179.1
C5-C9-C10	112.9
C9-C10-C11	117.6
C9-C10-C13	120.3